Distorted molecules, calculated forces (eV/Å, ±0.009) and positions (Å). Atoms in the order of the SMILES, hydrogens last

## CC(=O)CC[SiH2]Br

Energy above the relaxed shape: 3.109 eV

16
forces, positions
C -5.332 3.345 2.321 0.935 1.245 -2.141
C 7.258 -1.537 -3.918 0.082 0.747 -0.805
O -2.552 0.963 1.556 -0.780 1.332 -0.288
C -10.310 -2.725 1.005 0.862 -0.508 -0.355
C 4.985 -1.728 1.676 0.211 -0.848 1.073
Si -1.615 -4.468 -3.021 -1.492 -0.417 1.563
Br 0.241 0.787 -0.714 -2.013 -1.958 3.228
H 0.181 -0.871 -0.393 1.826 1.788 -1.818
H 1.891 -1.370 -0.420 0.142 2.086 -2.401
H 0.904 -0.463 -0.730 0.850 0.451 -2.838
H 1.953 2.680 1.495 0.355 -1.448 -1.060
H 4.482 0.316 -0.366 1.844 -0.461 -0.325
H -1.155 -0.945 -1.391 0.886 -0.289 1.879
H -1.395 2.798 -0.304 0.547 -2.009 1.299
H -0.546 2.760 1.292 -1.911 0.765 2.037
H 1.010 0.460 1.911 -2.421 -0.814 0.247

## C=CCC/C(=N/CS(C)(=O)=O)OC

Energy above the relaxed shape: 0.518 eV

28
forces, positions
C 0.749 -0.652 -1.413 -1.055 -1.791 -1.177
C -0.437 -0.984 2.193 -1.064 -0.904 -2.207
C 2.438 0.269 1.532 -1.292 0.561 -2.087
C 0.183 -1.130 0.810 -1.582 1.090 -0.685
C 1.695 0.680 0.302 -0.381 1.106 0.240
N -0.539 -0.288 0.659 0.814 0.932 -0.217
C -0.912 1.093 -1.251 1.909 0.878 0.782
S 0.899 -1.096 0.949 2.140 -0.776 1.314
C -2.486 -1.526 0.354 2.591 -1.608 -0.192
O -0.963 0.009 -0.729 3.300 -0.768 2.196
O 0.656 0.500 -0.470 0.896 -1.343 1.796
O -1.664 -0.709 -0.605 -0.522 1.458 1.566
C 1.638 1.664 -1.049 -1.892 1.334 2.125
H -0.301 1.273 0.026 -0.882 -2.887 -1.361
H -0.232 0.282 0.294 -1.024 -1.523 -0.139
H 0.087 -0.274 -0.974 -0.985 -1.294 -3.186
H -1.653 0.622 -1.497 -2.086 0.836 -2.684
H -0.473 -0.251 -0.171 -0.380 1.094 -2.420
H -0.026 0.461 -0.310 -2.312 0.422 -0.194
H -0.179 0.162 0.045 -1.987 2.094 -0.735
H 0.139 0.016 0.236 1.699 1.461 1.671
H -0.312 -0.332 0.345 2.833 1.231 0.294
H 1.493 0.848 -0.589 3.496 -1.257 -0.563
H -0.237 0.819 -0.244 2.722 -2.677 0.107
H 0.980 -0.109 0.820 1.740 -1.501 -0.926
H -0.075 0.175 0.479 -1.773 1.638 3.143
H -0.041 -0.329 0.378 -2.535 2.027 1.570
H -0.430 -1.195 -0.119 -2.215 0.335 2.069

## C#C/C=C\[C@H](O)c1ccccc1

Energy above the relaxed shape: 3.059 eV

22
forces, positions
C 3.728 3.435 4.366 -0.363 0.945 3.856
C -2.705 -1.541 -3.408 -1.011 0.372 3.058
C 2.646 1.051 2.279 -1.891 -0.277 2.067
C -1.117 -0.053 -2.268 -1.754 -0.138 0.773
C 0.396 3.341 2.835 -0.887 0.851 0.064
O 6.132 -5.935 -6.031 -1.703 1.746 -0.721
C 3.023 -1.019 2.688 0.133 0.175 -0.699
C 0.672 0.432 -8.184 0.029 0.125 -1.979
C -4.843 3.142 -4.096 1.122 -0.611 -2.767
C 2.617 -1.778 4.830 2.145 -1.202 -2.262
C -2.613 1.957 -1.352 2.295 -1.147 -0.795
C -1.687 -0.924 -0.455 1.377 -0.397 -0.057
H -1.769 -1.818 -2.001 0.284 1.568 4.605
H -1.637 -1.453 0.326 -2.413 -1.029 2.543
H 0.813 0.595 0.918 -2.406 -0.724 0.061
H -1.658 -1.583 -0.483 -0.235 1.569 0.750
H -5.545 4.912 5.928 -2.204 2.196 -0.220
H 2.029 -2.438 2.001 -0.760 0.831 -2.628
H -0.705 0.269 2.305 1.120 -0.635 -3.941
H 0.417 -0.010 -0.546 2.823 -1.825 -2.796
H 1.412 -0.765 0.907 3.070 -1.649 -0.330
H 0.394 0.183 -0.558 1.354 -0.426 1.043

## CC(=O)[C@H]1N[C@@H]1C=O

Energy above the relaxed shape: 0.314 eV

15
forces, positions
C 0.366 -0.437 0.571 -1.917 -0.545 1.296
C -0.638 0.580 0.135 -0.638 -0.983 0.637
O 0.246 -0.895 -0.227 -0.434 -2.110 0.276
C 0.232 1.525 -0.902 0.388 0.066 0.416
N 0.333 -1.294 -1.010 1.705 -0.312 0.043
C 1.070 1.008 3.725 0.857 0.199 -1.083
C 0.309 -1.209 2.211 1.248 1.533 -1.566
O -1.144 1.202 -3.422 0.909 1.967 -2.596
H -0.179 0.527 -0.239 -2.341 0.288 0.771
H 0.128 -0.026 -0.028 -2.638 -1.358 1.336
H -0.184 0.023 -0.194 -1.667 -0.225 2.316
H -0.206 -0.720 -0.280 0.342 1.015 0.983
H -0.071 1.028 0.150 1.734 -1.353 -0.047
H -0.975 -1.650 -1.508 0.441 -0.455 -1.750
H 0.713 0.336 1.016 1.859 2.129 -0.918

## C/C(=C/C(N)=O)S(C)(=O)=O

Energy above the relaxed shape: 6.165 eV

19
forces, positions
C -3.112 10.756 2.226 -1.342 1.829 0.584
C 6.321 -2.067 -4.091 -0.481 0.877 0.319
C 3.026 -2.181 0.743 0.592 1.072 -0.485
C -6.388 6.019 -8.940 1.851 0.079 -0.861
N 4.572 -8.052 6.099 2.353 -0.661 -0.051
O -0.059 0.321 2.900 2.085 0.094 -2.119
S -0.702 -10.650 8.202 -0.885 -0.611 0.810
C -6.954 8.951 -2.259 -0.850 -1.906 -0.428
O -1.847 3.086 -4.183 0.134 -1.255 1.927
O 1.637 2.173 -1.551 -2.242 -0.805 1.389
H -0.063 -0.519 -1.508 -1.503 2.080 1.686
H 0.036 -2.610 1.833 -1.001 2.924 0.046
H -2.845 -1.066 -0.630 -2.204 1.896 0.032
H -0.347 0.492 -0.142 0.844 2.037 -0.870
H 0.439 0.960 -1.057 1.882 -0.992 0.843
H -1.325 1.840 1.253 3.003 -1.399 -0.515
H 1.718 -1.994 2.434 -1.635 -1.383 -1.302
H -1.903 -5.495 2.719 -1.117 -2.748 -0.070
H 7.795 0.036 -4.048 -0.044 -1.798 -0.875

## CC(=O)OC/N=C/C1CC1

Energy above the relaxed shape: 5.864 eV

21
forces, positions
C 5.990 -2.229 7.131 2.048 2.009 2.561
C -14.695 -6.507 -7.143 1.003 1.685 1.845
O 6.025 3.198 1.205 -0.102 0.853 2.010
O 3.423 1.511 -1.273 0.866 2.271 0.646
C 1.290 -1.169 3.299 -0.050 1.894 -0.462
N 7.477 6.158 -1.854 0.149 0.651 -1.042
C -3.831 -7.317 -1.553 -0.611 -0.226 -0.908
C -2.266 0.386 2.382 -0.316 -1.560 -1.621
C -4.855 8.343 2.387 -1.581 -2.549 -1.891
C 5.816 -5.617 0.834 -0.888 -2.635 -0.700
H 0.660 1.725 0.087 2.014 3.030 2.777
H 0.551 1.437 -2.882 1.907 1.442 3.658
H -1.004 0.956 0.632 2.996 1.606 2.085
H -4.227 -0.052 1.572 -0.864 1.897 0.116
H 0.677 1.936 -1.794 -0.066 2.687 -1.100
H -1.229 -0.443 0.618 -1.486 -0.106 -0.315
H -0.533 0.146 0.353 0.627 -1.706 -2.154
H 0.623 -3.360 -4.667 -1.503 -2.886 -2.791
H 2.521 -2.265 -0.113 -2.588 -1.795 -1.853
H -0.614 0.393 -0.028 -1.166 -2.500 0.326
H -1.800 2.769 0.806 -0.158 -3.665 -0.793